## Calculated dissociation curves (isolated molecules, molecules kept rigid in the shapes that they have in contact, zero with the same shapes far apart, from a machine-learned potential, ±0.1 kcal/mol)

### Oc1ccn[nH]1 and CF, H···F

distance (Å),energy (kcal/mol)
1.43,-0.6
1.63,-4.7
1.83,-5.5
2.03,-5.1
2.23,-4.3
2.53,-3.2
2.83,-2.4
3.33,-1.5
3.83,-0.9
4.83,-0.5
5.83,-0.2
7.83,-0.1

### C/C(C=O)=N/O and C, H···C

distance (Å),energy (kcal/mol)
1.98,-0.2
2.18,-1.6
2.38,-1.9
2.58,-1.7
2.78,-1.5
3.08,-1.0
3.38,-0.7
3.88,-0.4
4.38,-0.2
5.38,-0.1
6.38,0.0
8.38,0.0

### CC#N and O=CC=O, N···C

distance (Å),energy (kcal/mol)
2.63,-2.4
2.83,-4.5
3.03,-5.0
3.23,-4.7
3.43,-4.2
3.73,-3.3
4.03,-2.5
4.53,-1.6
5.03,-1.1
6.03,-0.5
7.03,-0.3
9.03,-0.1

### [SH-] and c1ccc2[nH]ccc2c1, S···H

distance (Å),energy (kcal/mol)
1.71,-18.0
1.91,-24.1
2.11,-25.5
2.31,-24.7
2.51,-22.8
2.81,-19.5
3.11,-16.5
3.61,-12.3
4.11,-9.3
5.11,-5.7
6.11,-3.6
8.11,-2.0

### C#CC1CC1 and CC#N, C···C

distance (Å),energy (kcal/mol)
3.06,-2.0
3.26,-3.6
3.46,-4.0
3.66,-3.8
3.86,-3.4
4.16,-2.7
4.46,-2.1
4.96,-1.4
5.46,-0.9
6.46,-0.5
7.46,-0.3
9.46,-0.1

### N=C(N)CBr and CC(=O)O, N···H

distance (Å),energy (kcal/mol)
1.29,-5.0
1.49,-17.0
1.69,-19.6
1.89,-18.2
2.09,-15.7
2.39,-11.6
2.69,-8.4
3.19,-4.8
3.69,-2.9
4.69,-1.2
5.69,-0.5
7.69,-0.2